# Calculated bond dissociation enthalpies (gas phase, 298.15 K, machine-learned potential, ±0.5 kcal/mol)

## NCc1cc(Cc2ccccc2)on1

bond	radicals formed	bond dissociation enthalpy (kcal/mol)
C-N	[NH2] + [CH2]c1cc(Cc2ccccc2)on1	76.2
C-C	[CH2]N + [c]1cc(Cc2ccccc2)on1	100.9
C-C	NCc1c[c]on1 + [CH2]c1ccccc1	99.1
C-C	[CH2]c1cc(CN)no1 + [c]1ccccc1	90.5
N-H	[NH]Cc1cc(Cc2ccccc2)on1 + [H]	100.5
C-H	N[CH]c1cc(Cc2ccccc2)on1 + [H]	80.5
C-H	NCc1[c]c(Cc2ccccc2)on1 + [H]	122.1
C-H	NCc1cc([CH]c2ccccc2)on1 + [H]	81.8
C-H	NCc1cc(Cc2[c]cccc2)on1 + [H]	112.9
C-H	NCc1cc(Cc2c[c]ccc2)on1 + [H]	112.7
C-H	NCc1cc(Cc2cc[c]cc2)on1 + [H]	113.0

## NCc1cc(Cl)on1

bond	radicals formed	bond dissociation enthalpy (kcal/mol)
C-N	[NH2] + [CH2]c1cc(Cl)on1	76.7
C-C	[CH2]N + Clc1c[c]no1	101.7
C-Cl	NCc1c[c]on1 + [Cl]	99.3
N-H	[NH]Cc1cc(Cl)on1 + [H]	100.7
C-H	N[CH]c1cc(Cl)on1 + [H]	80.5
C-H	NCc1[c]c(Cl)on1 + [H]	122.5

## NCc1cc(O)no1

bond	radicals formed	bond dissociation enthalpy (kcal/mol)
C-N	[NH2] + [CH2]c1cc(O)no1	73.1
C-C	[CH2]N + Oc1c[c]on1	103.8
C-O	NCc1c[c]no1 + [OH]	117.1
N-H	[NH]Cc1cc(O)no1 + [H]	100.7
C-H	N[CH]c1cc(O)no1 + [H]	81.0
C-H	NCc1[c]c(O)no1 + [H]	122.2
O-H	NCc1cc([O])no1 + [H]	92.6